Calculated tautomeric equilibria (isolated molecules, 298.15 K, from a machine-learned potential, ±1.5 kJ/mol)

tautomer A     tautomer B     ΔH (A to B) (kJ/mol)  ΔG (A to B) (kJ/mol)  B at equilibrium (%)
N=C(O)C1CCCO1  NC(=O)C1CCCO1  -52                   -54                   >99
NC(O)=C1CCCO1  NC(=O)C1CCCO1  -108                  -106                  >99